Computed geometry (isolated molecules, Å, at the energy minimum)

14
C5H7ClS
H -3.2191 0.7244 0.5207
Cl 0.9060 2.5067 1.6090
S 1.1238 -1.4635 -0.2206
C 0.4320 0.8057 1.2349
H 0.6436 0.2389 2.1381
H 0.0904 -0.8328 -2.2994
C -0.1849 -1.4679 -1.4602
H -1.1335 -1.1494 -1.0409
C 1.3119 0.3029 0.0970
H 1.1142 0.8669 -0.8133
C -2.1756 0.7416 0.7170
H 2.3517 0.4597 0.3767
H -0.2665 -2.4950 -1.8078
C -0.9940 0.7617 0.9490
SMILES: C#C[C@H](Cl)CSC

15
C3H10N2
N 1.5735 0.0917 -0.0742
C 0.1862 -0.1692 -0.4418
H -0.1059 0.3540 -1.3658
H -1.7364 0.0529 0.4793
H 0.2240 -2.1954 0.2699
H -0.3827 -0.1144 1.6056
H 0.6382 -2.0307 -1.4354
C -0.0161 -1.6582 -0.6473
H -0.9382 2.1292 1.6764
H -1.0167 2.2818 0.0638
H -1.0451 -1.8798 -0.9306
H 2.1897 -0.0881 -0.8555
C -0.7012 0.3542 0.6735
N -0.5329 1.8015 0.8112
H 1.6636 1.0704 0.1710
SMILES: C[C@H](N)CN

23
C8H8N4O3
N 0.7115 -0.9857 -1.9051
O -1.3614 2.0624 -0.3159
H -0.5587 3.9682 1.2598
H -1.9354 3.1110 1.9728
H 1.1381 0.1684 1.8724
H -2.3972 0.0833 -1.2257
N 2.4058 -1.9423 1.7814
C -0.5951 1.4847 0.4192
C 0.9424 -0.3570 0.9484
H 3.5456 -3.3012 2.3221
C -1.7336 -1.0085 -2.9610
C -0.8528 3.2017 1.9714
C 1.6339 -1.6178 0.8067
O -0.2506 1.9480 1.6261
O 2.9949 -3.1732 1.5457
H -0.4836 3.4336 2.9631
H -2.6898 -1.0571 -3.4622
H 1.5211 -2.2558 -0.0599
N 0.4831 -1.5731 -3.0664
C -0.2886 -0.4027 -1.2238
C -1.5772 -0.3887 -1.7405
C 0.0678 0.1949 0.0792
N -0.7202 -1.5929 -3.6078
SMILES: COC(=O)/C(=C/C=N/O)c1ccnnn1

28
C8H16O3S
O 0.7204 -0.2638 1.1516
H 0.3222 1.2263 2.5301
C -2.0242 -1.8118 0.6296
H -1.1989 -2.0968 1.2750
H -1.1674 0.4412 -0.9610
H 3.2331 -1.2091 -1.6251
O -3.1222 -0.4206 2.5240
H 3.4510 0.1755 -0.5556
O -3.6256 0.1828 0.1660
H 2.0619 1.6169 -2.1946
S -2.6953 -0.2653 1.1623
C 0.7802 0.5874 0.0081
H -0.4710 -0.3367 2.8158
C 1.4034 -0.1611 -1.1522
H 0.4625 1.0608 -2.6970
H -1.7026 -1.7365 -0.4044
C -0.1662 0.3721 2.0499
C 2.7940 -0.6646 -0.7896
H 2.7622 -1.3216 0.0762
C -1.3186 0.8689 1.1724
C 1.4536 0.7311 -2.3870
C -0.6694 1.0519 -0.2079
H 1.9046 0.1957 -3.2212
H -0.7276 2.0846 -0.5417
H 1.4089 1.4553 0.2559
H 0.7588 -1.0215 -1.3607
H -2.8475 -2.5171 0.7193
H -1.7802 1.7761 1.5619
SMILES: CC(C)[C@H]1C[C@@H](S(C)(=O)=O)CO1

22
C7H9N3OS2
C -1.2448 -0.6845 0.3594
H -2.6045 1.5811 -1.8038
C -2.0014 0.6048 0.0494
S -1.6799 -1.8483 -0.9650
H -3.0330 0.4933 0.3874
O 0.2414 0.4003 2.4765
C 2.2915 0.0929 1.3492
H -1.5394 -1.0942 1.3230
H -1.5514 1.4359 0.5898
H -3.5034 -0.6630 -1.9970
C 4.3073 -0.0601 0.5884
H -2.0855 -0.7295 -3.0568
H 5.0677 -0.3024 -0.1374
N 0.1958 -0.4870 0.3788
C -1.9643 0.7685 -1.4628
S 3.2623 0.7000 2.6083
N 2.9935 -0.2850 0.3083
C -2.4200 -0.5668 -2.0357
N 4.6436 0.4543 1.7512
H -0.9447 0.9827 -1.7866
C 0.8078 0.0189 1.4641
H 0.7618 -0.8120 -0.3889
SMILES: O=C(N[C@H]1CCCS1)c1ncns1